# Conformers, calculated (isolated molecules, atoms numbered as in the SMILES, hydrogens last, machine-learned potential, ±0.4 kJ/mol)

## N#C[C@@]1(NC(=O)[C@@H]2CCc3nccnc3O2)C[C@]1(S)Br

| conformer | shape | ΔE (kJ/mol) |
| --- | --- | --- |
| 1 | C2-C3-N4-C5 -68°; C3-N4-C5-O6 1°; N4-C5-C7-C8 119°; C17-C18-S19-H31 139° | 0.0 |
| 2 | C2-C3-N4-C5 94°; C3-N4-C5-O6 1°; N4-C5-C7-C8 124°; C17-C18-S19-H31 146° | 2.4 |
| 3 | C2-C3-N4-C5 90°; C3-N4-C5-O6 2°; N4-C5-C7-C8 141°; C17-C18-S19-H31 -77° | 5.6 |
| 4 | C2-C3-N4-C5 87°; C3-N4-C5-O6 1°; N4-C5-C7-C8 118°; C17-C18-S19-H31 -77° | 6.0 |

## N#C[C@@]1(NC(=O)[C@H]2CCc3nccnc3O2)C[C@@]1(S)Br

| conformer | shape | ΔE (kJ/mol) |
| --- | --- | --- |
| 1 | C2-C3-N4-C5 99°; C3-N4-C5-O6 -3°; N4-C5-C7-C8 -139°; C17-C18-S19-H31 -153° | 0.0 |
| 2 | C2-C3-N4-C5 -74°; C3-N4-C5-O6 -5°; N4-C5-C7-C8 -121°; C17-C18-S19-H31 -146° | 1.1 |
| 3 | C2-C3-N4-C5 93°; C3-N4-C5-O6 0°; N4-C5-C7-C8 -120°; C17-C18-S19-H31 -157° | 6.3 |
| 4 | C2-C3-N4-C5 89°; C3-N4-C5-O6 1°; N4-C5-C7-C8 -135°; C17-C18-S19-H31 -17° | 6.6 |
| 5 | C2-C3-N4-C5 93°; C3-N4-C5-O6 4°; N4-C5-C7-C8 -119°; C17-C18-S19-H31 86° | 10.7 |

## N#C[C@@]1(NC(=O)[C@H]2CCc3nccnc3O2)C[C@]1(S)Br

| conformer | shape | ΔE (kJ/mol) |
| --- | --- | --- |
| 1 | C2-C3-N4-C5 -68°; C3-N4-C5-O6 -1°; N4-C5-C7-C8 -122°; C17-C18-S19-H31 139° | 0.0 |
| 2 | C2-C3-N4-C5 88°; C3-N4-C5-O6 1°; N4-C5-C7-C8 -120°; C17-C18-S19-H31 145° | 1.7 |
| 3 | C2-C3-N4-C5 94°; C3-N4-C5-O6 -2°; N4-C5-C7-C8 -135°; C17-C18-S19-H31 39° | 3.7 |
| 4 | C2-C3-N4-C5 92°; C3-N4-C5-O6 0°; N4-C5-C7-C8 -116°; C17-C18-S19-H31 -75° | 5.5 |
| 5 | C2-C3-N4-C5 -55°; C3-N4-C5-O6 -180°; N4-C5-C7-C8 -167°; C17-C18-S19-H31 146° | 6.5 |

## O=CC/N=C/CO

| conformer | shape | ΔE (kJ/mol) |
| --- | --- | --- |
| 1 | O1-C2-C3-N4 -150°; C2-C3-N4-C5 127°; N4-C5-C6-O7 0°; C5-C6-O7-H14 0°; hydrogen bond O7-H···N4 2.05 Å | 0.0 |
| 2 | O1-C2-C3-N4 18°; C2-C3-N4-C5 -72°; N4-C5-C6-O7 1°; C5-C6-O7-H14 -4°; hydrogen bond O7-H···N4 2.04 Å | 3.2 |

14
O=CC/N=C/CO conformer 1, 0.0 kJ/mol
O -0.28 1.34 -3.24
C -0.21 1.41 -2.04
C 0.75 0.59 -1.22
N 0.19 0.33 0.09
C 0.15 -0.87 0.49
C -0.44 -1.18 1.83
O -0.87 -0.03 2.50
H -0.85 2.10 -1.47
H 1.02 -0.31 -1.78
H 1.65 1.20 -1.09
H 0.51 -1.71 -0.11
H -1.27 -1.88 1.70
H 0.32 -1.70 2.43
H -0.68 0.71 1.91

14
O=CC/N=C/CO conformer 2, 3.2 kJ/mol
O -1.95 -1.08 0.91
C -2.28 -0.14 0.24
C -1.33 0.80 -0.47
N -0.01 0.23 -0.63
C 0.71 0.13 0.40
C 2.06 -0.52 0.29
O 2.35 -0.91 -1.02
H -3.35 0.13 0.13
H -1.32 1.72 0.12
H -1.75 1.05 -1.44
H 0.41 0.48 1.39
H 2.08 -1.38 0.96
H 2.82 0.19 0.65
H 1.56 -0.71 -1.54

## O=CC/N=C\CO

| conformer | shape | ΔE (kJ/mol) |
| --- | --- | --- |
| 1 | O1-C2-C3-N4 -33°; C2-C3-N4-C5 87°; N4-C5-C6-O7 -24°; C5-C6-O7-H14 -53°; hydrogen bond O7-H···O1 2.01 Å | 0.0 |
| 2 | O1-C2-C3-N4 89°; C2-C3-N4-C5 -84°; N4-C5-C6-O7 -3°; C5-C6-O7-H14 65°; hydrogen bond O7-H···O1 1.90 Å | 1.8 |
| 3 | O1-C2-C3-N4 83°; C2-C3-N4-C5 -97°; N4-C5-C6-O7 85°; C5-C6-O7-H14 -60°; hydrogen bond O7-H···O1 1.97 Å | 3.2 |
| 4 | O1-C2-C3-N4 17°; C2-C3-N4-C5 -68°; N4-C5-C6-O7 -144°; C5-C6-O7-H14 -164° | 4.2 |
| 5 | O1-C2-C3-N4 -152°; C2-C3-N4-C5 151°; N4-C5-C6-O7 54°; C5-C6-O7-H14 65° | 8.1 |

14
O=CC/N=C\CO conformer 1, 0.0 kJ/mol
O 0.87 1.50 1.25
C -0.15 1.02 1.68
C -1.11 0.17 0.87
N -1.17 0.56 -0.52
C -0.36 0.10 -1.39
C 0.80 -0.87 -1.27
O 1.39 -0.98 -0.00
H -0.43 1.15 2.74
H -2.10 0.30 1.30
H -0.79 -0.86 1.04
H -0.52 0.45 -2.41
H 1.53 -0.58 -2.03
H 0.44 -1.86 -1.55
H 1.62 -0.09 0.29

14
O=CC/N=C\CO conformer 2, 1.8 kJ/mol
O -1.20 1.21 1.26
C -1.12 1.55 0.10
C 0.07 1.23 -0.78
N -0.19 -0.07 -1.41
C 0.06 -1.15 -0.79
C 0.64 -1.47 0.57
O 1.08 -0.42 1.39
H -1.95 2.09 -0.37
H 0.98 1.24 -0.17
H 0.14 1.96 -1.57
H -0.20 -2.06 -1.33
H 1.50 -2.12 0.40
H -0.11 -2.10 1.08
H 0.31 0.12 1.62

14
O=CC/N=C\CO conformer 3, 3.2 kJ/mol
O 0.46 -1.32 1.67
C 1.42 -0.89 1.07
C 1.30 -0.34 -0.34
N 0.87 1.05 -0.21
C -0.37 1.32 -0.34
C -1.51 0.37 -0.63
O -2.00 -0.22 0.56
H 2.41 -0.86 1.55
H 0.62 -0.98 -0.90
H 2.28 -0.34 -0.82
H -0.64 2.36 -0.17
H -1.21 -0.38 -1.36
H -2.34 0.94 -1.05
H -1.28 -0.71 0.98

14
O=CC/N=C\CO conformer 4, 4.2 kJ/mol
O 0.94 -1.81 -0.58
C 0.94 -0.99 -1.47
C 0.86 0.50 -1.26
N 1.17 0.95 0.08
C 0.37 0.67 1.03
C -0.92 -0.09 0.99
O -1.79 0.54 1.92
H 0.97 -1.30 -2.52
H -0.15 0.80 -1.59
H 1.55 0.96 -1.96
H 0.64 1.03 2.02
H -0.71 -1.12 1.26
H -1.36 -0.08 -0.02
H -2.51 -0.06 2.11

## CC#C[C@@H]1C=CCC[C@H]1CCl

| conformer | shape | ΔE (kJ/mol) |
| --- | --- | --- |
| 1 | C8-C9-C10-Cl11 60° | 0.0 |
| 2 | C8-C9-C10-Cl11 -59° | 4.9 |
| 3 | C8-C9-C10-Cl11 -171° | 5.1 |
| 4 | C8-C9-C10-Cl11 -170° | 15.2 |
| 5 | C8-C9-C10-Cl11 75° | 19.5 |